## Acidities of C=CCc1ccc(C2CC2)[nH]1, calculated (isolated molecules, 298.15 K, from a machine-learned potential, ±0.5 kcal/mol)

ion formed: atom, deprotonation enthalpy (kcal/mol)
C=CCc1ccc(C2CC2)[n-]1: N, 354.5